Reaction thermochemistry, calculated (isolated molecules, 298.15 K, machine-learned potential, ±0.6 kcal/mol):

| reaction | reaction enthalpy (kcal/mol) | ΔG (kcal/mol) |
| --- | --- | --- |
| CC(=O)O + CCSC ⇌ CSC(C)C(=O)O + C | -2.7 | 0.2 |
| CSC(C)(Cl)C(=O)O + Cl ⇌ CSC(C)C(=O)O + ClCl | 26.4 | 25.5 |
| CC(SCCl)C(=O)O + Cl ⇌ CSC(C)C(=O)O + ClCl | 27.1 | 26.5 |
| CNC(=O)C(C)SC + O ⇌ CSC(C)C(=O)O + CN | 8.7 | 8.2 |
| CCSC + O=C=O ⇌ CSC(C)C(=O)O | 6.3 | 17.3 |
| CC(C(=O)O)S(C)=O + O ⇌ CSC(C)C(=O)O + OO | 54.1 | 52.0 |
| COC(=O)C(C)SC + O ⇌ CSC(C)C(=O)O + CO | 5.2 | 4.0 |
| CC + CSCC(=O)O ⇌ CSC(C)C(=O)O + C | -4.6 | -3.5 |